Reaction enthalpies from bond strengths (computed, gas phase, 298.15 K, bond dissociation enthalpies in kJ/mol, ±2 kJ/mol)

CSc1cnncc1O + C (methane) -> CSc1c(O)cnnc1C + [H][H] (hydrogen); broken C-H in CSc1cnncc1O 455, C-H in C (methane) 438; formed C-C in CSc1c(O)cnnc1C 427, H-H in [H][H] (hydrogen) 435; ΔH 893 - 862 = 31 kJ/mol

CSc1cnoc1Cl + [H][H] (hydrogen) -> Clc1ccno1 + CS (methanethiol); broken C-S in CSc1cnoc1Cl 396, H-H in [H][H] (hydrogen) 435; formed C-H in Clc1ccno1 513, S-H in CS (methanethiol) 360; ΔH 831 - 873 = -42 kJ/mol

CSc1conn1 + C (methane) -> CSC (dimethyl sulfide) + c1conn1; broken S-C in CSc1conn1 395, C-H in C (methane) 438; formed S-C in CSC (dimethyl sulfide) 304, C-H in c1conn1 511; ΔH 833 - 815 = 18 kJ/mol

CSc1nc(C)ncc1C(=O)O + S (hydrogen sulfide) -> O=C(O)S + CSc1ccnc(C)n1; broken C-C in CSc1nc(C)ncc1C(=O)O 448, S-H in S (hydrogen sulfide) 380; formed C-S in O=C(O)S 327, C-H in CSc1ccnc(C)n1 481; ΔH 828 - 808 = 20 kJ/mol